Calculated vibrations (isolated molecules, harmonic)

CCc1cccc(C(=O)NCC(C)(C)C)c1, C14H21NO:

Vibrational wavenumbers, cm⁻¹: 22, 26, 35, 53, 80, 127, 136, 166, 216, 222, 241, 264, 269, 277, 286, 314, 346, 367, 379, 403, 408, 427, 478, 482, 515, 556, 612, 675, 711, 750, 763, 777, 793, 819, 869, 923, 925, 942, 952, 954, 960, 967, 994, 994, 1017, 1045, 1065, 1077, 1093, 1095, 1125, 1161, 1190, 1228, 1244, 1254, 1273, 1295, 1303, 1329, 1343, 1346, 1363, 1392, 1402, 1405, 1413, 1433, 1469, 1476, 1484, 1490, 1494, 1496, 1504, 1511, 1514, 1515, 1522, 1525, 1563, 1632, 1656, 1731, 3020, 3024, 3032, 3038, 3038, 3045, 3086, 3094, 3099, 3102, 3105, 3109, 3117, 3118, 3119, 3120, 3170, 3179, 3187, 3199, 3662
Zero-point energy: 853 kJ/mol
Entropy at 298.15 K (vibrations below 60 cm^-1 counted as 60): 550.6 J/(mol K)
Rotational constants (GHz): 1.223, 0.224, 0.208

CCc1cccc(C(=O)NCC(N)=O)c1, C11H14N2O2:

Vibrational wavenumbers, cm⁻¹: 24, 27, 42, 51, 107, 129, 166, 172, 220, 257, 272, 308, 330, 383, 413, 421, 438, 476, 506, 515, 546, 598, 658, 684, 710, 744, 762, 791, 799, 822, 875, 898, 925, 942, 988, 996, 1016, 1018, 1060, 1080, 1093, 1126, 1150, 1162, 1191, 1233, 1270, 1273, 1324, 1330, 1346, 1359, 1364, 1408, 1414, 1468, 1473, 1496, 1504, 1514, 1522, 1563, 1626, 1634, 1656, 1709, 1769, 3038, 3046, 3080, 3087, 3119, 3121, 3157, 3173, 3183, 3190, 3203, 3526, 3660, 3704
Zero-point energy: 631 kJ/mol
Entropy at 298.15 K (vibrations below 60 cm^-1 counted as 60): 509.3 J/(mol K)
Rotational constants (GHz): 1.389, 0.264, 0.238

CCc1cccc(C(=O)NCN(C)C)c1, C12H18N2O:

Vibrational wavenumbers, cm⁻¹: 23, 28, 39, 70, 90, 123, 142, 172, 226, 251, 256, 265, 275, 303, 328, 378, 398, 410, 446, 468, 481, 539, 592, 622, 675, 711, 756, 778, 793, 820, 849, 876, 924, 942, 983, 994, 1014, 1017, 1062, 1072, 1074, 1080, 1093, 1122, 1125, 1141, 1190, 1190, 1221, 1239, 1273, 1301, 1325, 1330, 1345, 1363, 1382, 1407, 1412, 1442, 1464, 1468, 1485, 1487, 1496, 1499, 1504, 1512, 1514, 1521, 1526, 1547, 1632, 1656, 1733, 2947, 2969, 3037, 3045, 3068, 3071, 3082, 3086, 3118, 3118, 3119, 3138, 3142, 3170, 3177, 3186, 3200, 3662
Zero-point energy: 751 kJ/mol
Entropy at 298.15 K (vibrations below 60 cm^-1 counted as 60): 523.7 J/(mol K)
Rotational constants (GHz): 1.467, 0.261, 0.239

CCc1cccc(C(=O)NCO)c1, C10H13NO2:

Vibrational wavenumbers, cm⁻¹: 26, 41, 70, 107, 130, 152, 189, 225, 283, 294, 321, 381, 423, 464, 492, 508, 533, 565, 610, 686, 710, 757, 792, 800, 825, 876, 927, 943, 988, 996, 1017, 1023, 1073, 1085, 1092, 1094, 1125, 1148, 1189, 1225, 1273, 1274, 1323, 1330, 1346, 1364, 1411, 1413, 1447, 1469, 1496, 1504, 1506, 1513, 1521, 1540, 1632, 1656, 1722, 3038, 3046, 3073, 3087, 3119, 3120, 3147, 3172, 3186, 3188, 3203, 3645, 3789
Zero-point energy: 573 kJ/mol
Entropy at 298.15 K (vibrations below 60 cm^-1 counted as 60): 468.8 J/(mol K)
Rotational constants (GHz): 1.618, 0.398, 0.343

CCc1cccc(C(=O)NCOC(C)=O)c1, C12H15NO3:

Vibrational wavenumbers, cm⁻¹: 19, 24, 36, 51, 61, 82, 127, 131, 145, 185, 224, 246, 280, 315, 338, 382, 412, 425, 486, 510, 539, 583, 605, 620, 673, 703, 712, 761, 778, 793, 822, 859, 891, 926, 944, 987, 993, 996, 1018, 1048, 1061, 1075, 1081, 1093, 1126, 1143, 1176, 1192, 1226, 1273, 1280, 1313, 1331, 1341, 1347, 1363, 1409, 1413, 1444, 1470, 1480, 1485, 1487, 1496, 1504, 1514, 1522, 1545, 1633, 1656, 1748, 1786, 3038, 3045, 3067, 3086, 3113, 3118, 3120, 3143, 3171, 3183, 3186, 3188, 3198, 3203, 3646
Zero-point energy: 671 kJ/mol
Entropy at 298.15 K (vibrations below 60 cm^-1 counted as 60): 542.7 J/(mol K)
Rotational constants (GHz): 1.124, 0.224, 0.214

CCc1cccc(C(=O)NCc2ccccc2)c1, C16H17NO:

Vibrational wavenumbers, cm⁻¹: 14, 23, 30, 34, 67, 122, 125, 146, 195, 217, 241, 268, 314, 334, 382, 396, 410, 419, 466, 500, 508, 545, 584, 619, 628, 674, 711, 714, 751, 764, 784, 792, 820, 831, 866, 871, 926, 938, 942, 984, 993, 995, 1009, 1011, 1018, 1018, 1050, 1060, 1078, 1094, 1106, 1125, 1154, 1173, 1189, 1200, 1226, 1240, 1261, 1273, 1309, 1330, 1339, 1345, 1363, 1367, 1391, 1412, 1469, 1482, 1490, 1496, 1504, 1514, 1521, 1532, 1552, 1632, 1633, 1654, 1656, 1728, 3037, 3045, 3066, 3086, 3118, 3119, 3132, 3166, 3170, 3180, 3182, 3186, 3188, 3196, 3200, 3207, 3640
Zero-point energy: 771 kJ/mol
Entropy at 298.15 K (vibrations below 60 cm^-1 counted as 60): 541.6 J/(mol K)
Rotational constants (GHz): 0.789, 0.191, 0.175